Computed forces (±0.014 nN), one bond to hydrogen stretched or pressed. Atoms in the order of the SMILES, hydrogens last

molecule,bond,relaxed length (pm),length (pm),"force on H, away from its neighbour (nN)",energy above the relaxed shape (zJ)
Fc1ccc(CC=C=CC2CCC2)cc1,C6–H19,109.3,131.1,-6.092,82
C=CCCOC(=N)CC=C,C3–H14,109.1,100.4,5.860,24
C/N=C(\CSC)c1ccc([N+](=O)[O-])cc1,C6–H22,108.7,141.3,-7.052,157
Nc1ccc([C@@H](O)[C@@H](O)CC(F)F)cc1,C11–H26,108.7,95.7,10.302,59
FC(F)(F)c1ccc(/C=C/C=C/C=C\Br)cc1,C10–H21,108.4,95.3,10.661,61
C[C@@H](F)CC(C)(C)C,C2–H12,109.1,100.4,5.894,24